# Bond dissociation enthalpies, computed (gas phase, 298.15 K, ±2 kJ/mol)

## NC(=O)c1nnsn1

| bond | radicals formed | bond dissociation enthalpy (kJ/mol) |
| --- | --- | --- |
| C-C | N[C]=O + [c]1nnsn1 | 430 |
| C-N | [NH2] + O=[C]c1nnsn1 | 435 |
| N-H | [NH]C(=O)c1nnsn1 + [H] | 487 |

## CN(C)N1CCN(C(F)(F)F)CC1

| bond | radicals formed | bond dissociation enthalpy (kJ/mol) |
| --- | --- | --- |
| N-N | C[N]C + FC(F)(F)N1CC[N]CC1 | 246 |
| C-N | [CH3] + C[N]N1CCN(C(F)(F)F)CC1 | 270 |
| C-H | [CH2]N(C)N1CCN(C(F)(F)F)CC1 + [H] | 389 |
| C-H | CN(C)N1[CH]CN(C(F)(F)F)CC1 + [H] | 391 |
| C-H | CN(C)N1C[CH]N(C(F)(F)F)CC1 + [H] | 404 |
| C-N | CN(C)N1CC[N]CC1 + F[C](F)F | 409 |
| C-F | CN(C)N1CCN([C](F)F)CC1 + [F] | 535 |

## C#CCC(C)=Cc1ccc([N+](=O)[O-])cc1

| bond | radicals formed | bond dissociation enthalpy (kJ/mol) |
| --- | --- | --- |
| C-N | C#CCC(C)=Cc1cc[c]cc1 + O=[N+][O-] | 311 |
| C-H | C#C[CH]C(C)=Cc1ccc([N+](=O)[O-])cc1 + [H] | 324 |
| C-H | C#CCC([CH2])=Cc1ccc([N+](=O)[O-])cc1 + [H] | 358 |
| C-C | C#C[CH2] + C[C]=Cc1ccc([N+](=O)[O-])cc1 | 359 |
| C-C | C#CC[C]=Cc1ccc([N+](=O)[O-])cc1 + [CH3] | 416 |
| C-H | C#CCC(C)=[C]c1ccc([N+](=O)[O-])cc1 + [H] | 428 |
| C-C | [C]#C + [CH2]C(C)=Cc1ccc([N+](=O)[O-])cc1 | 455 |
| C-H | C#CCC(C)=Cc1[c]cc([N+](=O)[O-])cc1 + [H] | 469 |
| C-H | C#CCC(C)=Cc1c[c]c([N+](=O)[O-])cc1 + [H] | 483 |
| C-C | [CH]=C(C)CC#C + O=[N+]([O-])c1cc[c]cc1 | 491 |
| C-H | [C]#CCC(C)=Cc1ccc([N+](=O)[O-])cc1 + [H] | 559 |

## COCC(OC(C)=O)c1ccccc1

| bond | radicals formed | bond dissociation enthalpy (kJ/mol) |
| --- | --- | --- |
| C-C | [CH2]OC + CC(=O)O[CH]c1ccccc1 | 309 |
| C-O | COC[CH]c1ccccc1 + CC([O])=O | 327 |
| C-O | [CH3] + CC(=O)OC(C[O])c1ccccc1 | 351 |
| C-O | C[O] + [CH2]C(OC(C)=O)c1ccccc1 | 361 |
| C-H | COC[C](OC(C)=O)c1ccccc1 + [H] | 376 |
| C-C | COCC(O[C]=O)c1ccccc1 + [CH3] | 394 |
| C-H | CO[CH]C(OC(C)=O)c1ccccc1 + [H] | 398 |
| C-H | [CH2]OCC(OC(C)=O)c1ccccc1 + [H] | 404 |
| C-H | [CH2]C(=O)OC(COC)c1ccccc1 + [H] | 413 |
| C-O | COCC([O])c1ccccc1 + C[C]=O | 414 |
| C-C | COC[CH]OC(C)=O + [c]1ccccc1 | 427 |
| C-H | COCC(OC(C)=O)c1[c]cccc1 + [H] | 472 |
| C-H | COCC(OC(C)=O)c1c[c]ccc1 + [H] | 472 |
| C-H | COCC(OC(C)=O)c1cc[c]cc1 + [H] | 473 |